Calculated reaction thermochemistry (gas phase, 298.15 K, machine-learned potential, ±3 kJ/mol)

reaction: reaction enthalpy (kJ/mol); Gibbs energy of reaction (kJ/mol)
COCC#CCOC + hydrogen ([H][H]) ⇌ COCC=CCOC: -175; -137
COCC#CCOC + chlorine (ClCl) ⇌ COCC#CC(Cl)OC + hydrogen chloride (Cl): -128; -127
COCC#CCOC + methane (C) ⇌ CC#CCOC + dimethyl ether (COC): 10; 0
COCC#CCOC + methane (C) ⇌ methoxymethylacetylene (C#CCOC) + CCOC: 16; 8
COCC#CCOC + chlorine (ClCl) ⇌ COCC#CCOCCl + hydrogen chloride (Cl): -136; -134
CC(C)(C)n1ccnc1 + chlorine (ClCl) ⇌ CC(C)(CCl)n1ccnc1 + hydrogen chloride (Cl): -115; -113
CC(C)(C)n1ccnc1 + nitric acid (O[N+](=O)[O-]) ⇌ CC(C)(C)n1ccnc1[N+](=O)[O-] + water (O): -89; -82
CC(C)(C)n1ccnc1 + chlorine (ClCl) ⇌ CC(C)(C)n1cnc(Cl)c1 + hydrogen chloride (Cl): -121; -119
CC(C)(C)n1ccnc1 + nitric acid (O[N+](=O)[O-]) ⇌ CC(C)(C)n1cnc([N+](=O)[O-])c1 + water (O): -124; -118
CC(C)(C)n1ccnc1 + chlorine (ClCl) ⇌ CC(C)(C)n1ccnc1Cl + hydrogen chloride (Cl): -109; -106
CC(C)(C)n1ccnc1 + methane (C) ⇌ ethane (CC) + CC(C)n1ccnc1: 19; 12
CCCN=C=N + chlorine (ClCl) ⇌ CC(Cl)CN=C=N + hydrogen chloride (Cl): -132; -128
CCCN=C=N + methane (C) ⇌ ethane (CC) + CCN=C=N: 13; 9
CCCN=C=N + chlorine (ClCl) ⇌ N=C=NCCCCl + hydrogen chloride (Cl): -122; -119
CCc1cncc(S)c1 + nitric acid (O[N+](=O)[O-]) ⇌ CCc1cnc([N+](=O)[O-])c(S)c1 + water (O): -113; -106
CCc1cncc(S)c1 + nitric acid (O[N+](=O)[O-]) ⇌ CCc1cncc(S)c1[N+](=O)[O-] + water (O): -105; -96
CCc1cncc(S)c1 + chlorine (ClCl) ⇌ Sc1cncc(CCCl)c1 + hydrogen chloride (Cl): -118; -116
CCc1cncc(S)c1 + chlorine (ClCl) ⇌ CC(Cl)c1cncc(S)c1 + hydrogen chloride (Cl): -124; -120
CCc1cncc(S)c1 + chlorine (ClCl) ⇌ CCc1cncc(S)c1Cl + hydrogen chloride (Cl): -124; -120
CCc1cncc(S)c1 + methane (C) ⇌ ethane (CC) + Cc1cncc(S)c1: 11; 6
CCc1cncc(S)c1 + chlorine (ClCl) ⇌ CCc1cc(S)cnc1Cl + hydrogen chloride (Cl): -130; -126
C=C(C)C(=O)C1CO1 + hydrogen bromide (Br) ⇌ CC(CBr)C(=O)C1CO1: -64; -18
C=C(C)C(=O)C1CO1 + methane (C) ⇌ isobutene (C=C(C)C) + formyloxirane (O=CC1CO1): 31; 24
C=C(C)C(=O)C1CO1 + water (O) ⇌ C=C(C)C(=O)C(O)CO: -113; -66
C=C(C)C(=O)C1CO1 + water (O) ⇌ C=C(C)C(O)(O)C1CO1: -32; 20
C=C(C)C(=O)C1CO1 + hydrogen cyanide (C#N) ⇌ C=C(C)C(O)(C#N)C1CO1: -48; 1
C=C(C)C(=O)C1CO1 + chlorine (ClCl) ⇌ C=C(CCl)C(=O)C1CO1 + hydrogen chloride (Cl): -110; -108
C=C(C)C(=O)C1CO1 + methylamine (CN) ⇌ C=C(C)C(=NC)C1CO1 + water (O): -11; -6
C=C(C)C(=O)C1CO1 + chlorine (ClCl) ⇌ C=C(C)C(=O)C1OC1Cl + hydrogen chloride (Cl): -127; -125
NCCOCCN + chlorine (ClCl) ⇌ NCCOCC(N)Cl + hydrogen chloride (Cl): -140; -136
NCCOCCN + methane (C) ⇌ ethylamine (CCN) + COCCN: 26; 17
NCCOCCN + methane (C) ⇌ CCOCCN + methylamine (CN): 20; 12
NCCOCCN + chlorine (ClCl) ⇌ NCCOC(Cl)CN + hydrogen chloride (Cl): -145; -142
O=CC(O)C(O)C(F)F + hydrogen peroxide (OO) ⇌ O=C(O)C(O)C(O)C(F)F + water (O): -367; -361
O=CC(O)C(O)C(F)F + chlorine (ClCl) ⇌ O=CC(O)C(O)(Cl)C(F)F + hydrogen chloride (Cl): -129; -124
O=CC(O)C(O)C(F)F + methane (C) ⇌ CC(F)F + O=CC(O)CO: 8; -1
O=CC(O)C(O)C(F)F + hydroxylamine (NO) ⇌ ON=CC(O)C(O)C(F)F + water (O): -51; -45
O=CC(O)C(O)C(F)F + hydrogen ([H][H]) ⇌ OCC(O)C(O)C(F)F: -75; -39
O=CC(O)C(O)C(F)F ⇌ O=CC=C(O)C(F)F + water (O): 1; -44
O=CC(O)C(O)C(F)F + methylamine (CN) ⇌ CN=CC(O)C(O)C(F)F + water (O): -29; -24
O=CC(O)C(O)C(F)F + hydrogen cyanide (C#N) ⇌ N#CC(O)C(O)C(O)C(F)F: -54; -9
SCc1ccccc1 + chlorine (ClCl) ⇌ SCc1cccc(Cl)c1 + hydrogen chloride (Cl): -123; -121
SCc1ccccc1 + chlorine (ClCl) ⇌ SCc1ccccc1Cl + hydrogen chloride (Cl): -126; -122
SCc1ccccc1 + nitric acid (O[N+](=O)[O-]) ⇌ O=[N+]([O-])c1ccc(CS)cc1 + water (O): -128; -122
SCc1ccccc1 + nitric acid (O[N+](=O)[O-]) ⇌ O=[N+]([O-])c1cccc(CS)c1 + water (O): -127; -121
SCc1ccccc1 + chlorine (ClCl) ⇌ SC(Cl)c1ccccc1 + hydrogen chloride (Cl): -115; -111
SCc1ccccc1 + methane (C) ⇌ methanethiol (CS) + toluene (Cc1ccccc1): 13; 3
C=CC(O)C(C)=O + hydrogen ([H][H]) ⇌ CCC(O)C(C)=O: -132; -96
C=CC(O)C(C)=O + chlorine (ClCl) ⇌ C=CC(O)(Cl)C(C)=O + hydrogen chloride (Cl): -137; -134
C=CC(O)C(C)=O + water (O) ⇌ C=CC(O)C(C)(O)O: -27; 23
C=CC(O)C(C)=O + hydrogen ([H][H]) ⇌ C=CC(O)C(C)O: -62; -25
C=CC(O)C(C)=O + hydroxylamine (NO) ⇌ C=CC(O)C(C)=NO + water (O): -38; -33
C=CC(O)C(C)=O + water (O) ⇌ CC(=O)C(O)CCO: -47; 1
C=CC(O)C(C)=O + bromine (BrBr) ⇌ CC(=O)C(O)C(Br)CBr: -118; -71
C=CC(O)C(C)=O + methanol (CO) ⇌ C=CC(O)C(C)(O)OC: -42; 14
CC(CCO)CCCN + methane (C) ⇌ CCCC(C)CCO + methylamine (CN): 21; 8
CC(CCO)CCCN + chlorine (ClCl) ⇌ NCCCC(CCl)CCO + hydrogen chloride (Cl): -117; -116
CC(CCO)CCCN ⇌ C=CC(C)CCCN + water (O): 32; -18
CC(CCO)CCCN + methane (C) ⇌ ethane (CC) + NCCCCCCO: 6; 5
CC(CCO)CCCN + chlorine (ClCl) ⇌ CC(CCO)CCC(N)Cl + hydrogen chloride (Cl): -152; -152
CC(CCO)CCCN ⇌ CC(CC=O)CCCN + hydrogen ([H][H]): 68; 29
CC(C)(C)CCCC#N + methane (C) ⇌ CCC#N + CCC(C)(C)C: 14; 4
CC(C)(C)CCCC#N + chlorine (ClCl) ⇌ CC(C)(C)CC(Cl)CC#N + hydrogen chloride (Cl): -119; -115
CC(C)(C)CCCC#N + water (O) ⇌ CC(C)(C)CCCC(N)=O: -70; -24
CC(C)(C)CCCC#N + chlorine (ClCl) ⇌ CC(C)(C)CCC(Cl)C#N + hydrogen chloride (Cl): -102; -100
CC(C)(C)CCCC#N + methane (C) ⇌ neopentane (CC(C)(C)C) + CCCC#N: 6; 3
CC(C)(C)COCCN + chlorine (ClCl) ⇌ CC(C)(C)COC(Cl)CN + hydrogen chloride (Cl): -147; -143
CC(C)(C)COCCN + chlorine (ClCl) ⇌ CC(C)(C)COCC(N)Cl + hydrogen chloride (Cl): -146; -142
CC(C)(C)COCCN + methane (C) ⇌ CCOCC(C)(C)C + methylamine (CN): 21; 12